Bond lengths and angles, calculated (gas phase, atoms numbered as in the SMILES, hydrogens last)

**CS(=O)(=O)[C@H]1O[C@@H]1c1ccc([N+](=O)[O-])cc1**

bond: length (Å)
C1-S2: 1.762
S2=O3: 1.431
S2=O4: 1.431
S2-C5: 1.780
C5-O6: 1.414
O6-C7: 1.434
C7-C8: 1.483
C8:C9: 1.394
C9:C10: 1.388
C10:C11: 1.386
C11-N12: 1.469
N12=O13: 1.222
N12-O14: 1.222
C11:C15: 1.387
C15:C16: 1.387
C7-C5: 1.468
C16:C8: 1.394

angle: value (degrees)
C1-S2-O3: 109.4
C1-S2-O4: 108.3
C1-S2-C5: 102.3
O3-S2-O4: 121.0
O3-S2-C5: 106.3
O4-S2-C5: 107.9
S2-C5-O6: 115.1
S2-C5-C7: 118.1
O6-C5-C7: 59.6
C5-O6-C7: 62.1
O6-C7-C8: 116.9
O6-C7-C5: 58.3
C8-C7-C5: 120.5
C7-C8-C9: 119.2

**C[S@](=O)[C@H]1O[C@@H]1C#N**

bond: length (Å)
C1-S2: 1.794
S2=O3: 1.478
S2-C4: 1.812
C4-O5: 1.413
O5-C6: 1.432
C6-C7: 1.448
C7#N8: 1.156
C6-C4: 1.464

angle: value (degrees)
C1-S2-O3: 107.1
C1-S2-C4: 94.3
O3-S2-C4: 106.2
S2-C4-O5: 116.4
S2-C4-C6: 116.1
O5-C4-C6: 59.7
C4-O5-C6: 61.9
O5-C6-C7: 116.0
O5-C6-C4: 58.4
C7-C6-C4: 119.7
C6-C7-N8: 179.0

**C[S@](=O)[C@@H]1O[C@@H]1C#N**

bond: length (Å)
C1-S2: 1.795
S2=O3: 1.478
S2-C4: 1.807
C4-O5: 1.414
O5-C6: 1.432
C6-C7: 1.449
C7#N8: 1.156
C6-C4: 1.467

angle: value (degrees)
C1-S2-O3: 107.4
C1-S2-C4: 93.7
O3-S2-C4: 104.7
S2-C4-O5: 116.6
S2-C4-C6: 120.3
O5-C4-C6: 59.6
C4-O5-C6: 62.0
O5-C6-C7: 116.0
O5-C6-C4: 58.4
C7-C6-C4: 121.0
C6-C7-N8: 178.1